One bond to hydrogen stretched or pressed, calculated positions (Å) and forces (eV/Å, ±0.009). Atoms in the order of the SMILES, hydrogens last

molecule,bond,relaxed length (Å),length (Å),"force on H, away from its neighbour (eV/Å)",energy above the relaxed shape (eV)
N=C(Cc1ccccc1)OCc1cccs1,C3–H18,1.091,1.200,-2.610,0.157
C#CCC=C=CCCO,C7–H16,1.095,1.204,-2.549,0.155

N=C(Cc1ccccc1)OCc1cccs1

atom x y z Fx Fy Fz
N1 1.028 -0.167 1.202 -0.022 -0.014 -0.010
C2 0.252 -0.015 0.213 0.022 0.052 -0.136
C3 -0.377 -1.062 -0.678 0.689 0.458 -2.156
C4 -0.023 -2.469 -0.299 0.052 -0.006 -0.096
C5 1.000 -3.148 -0.957 0.013 -0.005 -0.003
C6 1.343 -4.445 -0.590 0.035 -0.001 -0.006
C7 0.668 -5.077 0.447 -0.034 -0.017 0.024
C8 -0.352 -4.407 1.115 0.022 0.018 -0.026
C9 -0.694 -3.111 0.743 -0.028 0.007 0.016
O10 -0.136 1.210 -0.195 -0.001 -0.005 0.019
C11 0.414 2.305 0.553 0.025 -0.003 -0.010
C12 -0.110 3.568 -0.031 -0.001 0.000 -0.009
C13 -0.988 4.447 0.538 -0.020 0.006 0.021
C14 -1.282 5.558 -0.300 0.001 -0.001 0.027
C15 -0.618 5.496 -1.491 0.019 -0.011 -0.016
S16 0.362 4.097 -1.597 -0.008 0.010 -0.002
H17 1.204 -1.156 1.352 0.009 -0.018 0.005
H18 -0.034 -0.826 -1.803 -0.759 -0.501 2.447
H19 -1.457 -0.909 -0.647 0.027 0.018 -0.089
H20 1.529 -2.658 -1.765 -0.015 -0.004 0.009
H21 2.137 -4.960 -1.114 -0.016 0.008 0.006
H22 0.930 -6.086 0.731 0.004 0.014 -0.001
H23 -0.882 -4.893 1.922 -0.004 0.003 0.000
H24 -1.488 -2.592 1.264 0.006 -0.009 -0.008
H25 0.118 2.220 1.597 -0.007 0.002 0.013
H26 1.501 2.245 0.510 -0.017 -0.001 0.004
H27 -1.407 4.299 1.523 0.010 0.000 -0.022
H28 -1.951 6.361 -0.033 -0.001 -0.003 0.001
H29 -0.655 6.193 -2.310 -0.001 0.004 -0.003

C#CCC=C=CCCO

atom x y z Fx Fy Fz
C1 1.100 -2.158 2.121 0.002 0.003 -0.120
C2 1.092 -2.159 0.915 -0.009 -0.002 0.102
C3 1.040 -2.075 -0.546 0.021 0.005 0.000
C4 1.304 -0.657 -1.008 -0.010 0.014 -0.007
C5 0.338 0.162 -1.335 0.039 -0.028 0.026
C6 -0.667 0.954 -1.602 -0.045 0.129 -0.030
C7 -1.363 1.813 -0.578 0.163 2.128 -0.695
C8 -0.813 1.699 0.832 0.046 0.134 0.009
O9 -1.123 0.460 1.447 -0.033 0.004 -0.027
H10 1.104 -2.171 3.182 0.004 -0.001 0.028
H11 0.056 -2.394 -0.886 -0.010 -0.001 -0.007
H12 1.775 -2.755 -0.978 0.001 -0.002 0.001
H13 2.333 -0.317 -1.011 -0.008 -0.007 -0.002
H14 -1.024 1.011 -2.625 -0.002 -0.004 0.023
H15 -2.425 1.558 -0.563 -0.001 0.097 -0.035
H16 -1.291 2.962 -0.930 -0.159 -2.432 0.748
H17 0.267 1.872 0.828 -0.016 -0.003 0.000
H18 -1.271 2.470 1.451 0.006 -0.017 -0.008
H19 -0.426 -0.171 1.251 0.011 -0.015 -0.006